Conformers of C1COCC[C@H]2CC[C@H]2C1, calculated (gas phase, atoms numbered as in the SMILES, hydrogens last, ±0.1 kcal/mol):

conformer	shape	energy above the lowest (kcal/mol)
1	differs in other angles	0.00
2	differs in other angles	1.62
3	differs in other angles	1.85
4	differs in other angles	4.67
5	differs in other angles	4.98